Geometry, calculated (gas phase, Å, at the energy minimum)

OB(O)[C@@H]1CC[C@@H]2CCC[C@H]2C1, C9H17BO2

29
OB(O)[C@@H]1CC[C@@H]2CCC[C@H]2C1 C9H17BO2
O -1.306 -2.842 1.153
B -0.745 -1.805 1.837
O -1.460 -1.406 2.926
C 0.654 -1.158 1.433
C 0.817 0.294 1.916
C -0.083 1.266 1.148
C 0.208 1.147 -0.335
C -0.657 1.934 -1.313
C -0.445 1.219 -2.670
C 0.214 -0.143 -2.334
C 0.034 -0.287 -0.827
C 0.946 -1.240 -0.077
H -0.791 -3.100 0.390
H -1.056 -0.668 3.380
H 1.405 -1.765 1.956
H 0.633 0.367 2.992
H 1.857 0.602 1.776
H -1.136 1.023 1.326
H 0.075 2.288 1.500
H 1.260 1.418 -0.503
H -1.702 1.858 -1.002
H -0.404 2.993 -1.351
H -1.392 1.081 -3.189
H 0.193 1.806 -3.327
H -0.219 -0.969 -2.896
H 1.282 -0.115 -2.566
H -1.009 -0.570 -0.628
H 1.987 -0.962 -0.270
H 0.839 -2.266 -0.447

Rotational constants (GHz): 1.566, 0.642, 0.565

C#CCC(=O)O[C@@H](C=C)NC(C)=O, C9H11NO3

24
C#CCC(=O)O[C@@H](C=C)NC(C)=O C9H11NO3
C 1.070 3.400 1.923
C 0.200 2.585 2.092
C -0.870 1.609 2.281
C -1.297 0.971 0.974
O -2.411 1.012 0.529
O -0.259 0.348 0.393
C -0.547 -0.320 -0.852
C -0.352 0.605 -2.014
C 0.138 1.838 -1.920
N 0.333 -1.436 -0.959
C 0.084 -2.591 -0.258
C 1.191 -3.613 -0.295
O -0.954 -2.764 0.344
H 1.838 4.119 1.784
H -0.530 0.817 2.949
H -1.747 2.081 2.717
H -1.568 -0.690 -0.800
H -0.637 0.190 -2.973
H 0.421 2.264 -0.968
H 0.257 2.449 -2.802
H 1.262 -1.265 -1.302
H 0.748 -4.603 -0.328
H 1.859 -3.477 -1.142
H 1.769 -3.529 0.625

Rotational constants (GHz): 1.152, 0.486, 0.446

C=C[C@@H]1CCCC[C@@](Br)(NO)CC1, C10H18BrNO

31
C=C[C@@H]1CCCC[C@@](Br)(NO)CC1 C10H18BrNO
C 3.248 -0.387 1.163
C 2.400 -1.233 0.578
C 1.517 -0.963 -0.611
C 1.522 0.503 -1.060
C 0.946 1.536 -0.076
C -0.464 2.021 -0.412
C -1.508 0.957 -0.722
C -1.814 -0.088 0.335
Br -2.421 0.931 2.031
N -2.886 -0.915 -0.081
O -4.069 -0.216 -0.378
C -0.679 -1.002 0.781
C 0.133 -1.593 -0.384
H 3.856 -0.705 1.997
H 3.365 0.635 0.831
H 2.336 -2.244 0.971
H 1.952 -1.533 -1.441
H 2.558 0.761 -1.285
H 0.991 0.574 -2.013
H 1.592 2.416 -0.069
H 0.979 1.151 0.941
H -0.406 2.656 -1.300
H -0.826 2.656 0.398
H -2.446 1.445 -0.980
H -1.213 0.391 -1.609
H -3.106 -1.597 0.636
H -4.244 0.327 0.409
H -1.131 -1.805 1.366
H -0.029 -0.470 1.468
H 0.295 -2.653 -0.181
H -0.450 -1.556 -1.305

Rotational constants (GHz): 0.949, 0.374, 0.352

CN(C)c1ccc(C(F)(F)F)cc1Br, C9H9BrF3N

23
CN(C)c1ccc(C(F)(F)F)cc1Br C9H9BrF3N
C 2.813 -0.556 -0.634
N 1.666 0.182 -1.129
C 1.403 -0.152 -2.525
C 0.529 0.170 -0.305
C 0.340 -0.789 0.696
C -0.781 -0.779 1.516
C -1.749 0.198 1.348
C -2.992 0.204 2.183
F -2.852 -0.520 3.297
F -4.040 -0.304 1.516
F -3.338 1.443 2.551
C -1.584 1.178 0.374
C -0.455 1.169 -0.426
Br -0.229 2.612 -1.621
H 3.030 -0.266 0.391
H 3.670 -0.303 -1.255
H 2.677 -1.645 -0.677
H 2.258 0.145 -3.129
H 1.241 -1.231 -2.649
H 0.527 0.376 -2.888
H 1.079 -1.563 0.831
H -0.898 -1.535 2.279
H -2.314 1.965 0.259

Rotational constants (GHz): 0.803, 0.306, 0.238

O=[N+]([O-])c1ccc(/C(Cc2cccs2)=N\O)cc1, C12H10N2O3S

28
O=[N+]([O-])c1ccc(/C(Cc2cccs2)=N\O)cc1 C12H10N2O3S
O 1.929 4.483 0.306
N 2.374 3.431 0.741
O 3.532 3.254 1.089
C 1.448 2.296 0.853
C 1.930 1.090 1.334
C 1.051 0.019 1.423
C -0.287 0.165 1.056
C -1.195 -1.005 1.122
C -0.810 -2.257 0.380
C -0.658 -2.000 -1.089
C 0.477 -2.074 -1.846
C 0.263 -1.715 -3.206
C -1.033 -1.367 -3.452
S -1.995 -1.476 -2.039
N -2.320 -1.042 1.732
O -2.613 0.160 2.387
C -0.741 1.395 0.578
C 0.128 2.470 0.468
H 2.965 1.003 1.623
H 1.410 -0.931 1.792
H -1.568 -3.013 0.580
H 0.144 -2.631 0.756
H 1.432 -2.372 -1.440
H 1.033 -1.714 -3.962
H -1.475 -1.057 -4.383
H -3.448 -0.044 2.814
H -1.776 1.505 0.289
H -0.198 3.427 0.094

Rotational constants (GHz): 0.567, 0.242, 0.201